**Bond lengths and angles, calculated (gas phase, atoms numbered as in the SMILES, hydrogens last)**

COC(=O)[C@H]1C[C@]2(C(N)=O)CC[C@]2(/C=N\O)S[C@]1(C)SC

bond: length (Å)
- C1-O2: 1.434
- O2-C3: 1.341
- C3=O4: 1.206
- C3-C5: 1.516
- C5-C6: 1.530
- C6-C7: 1.524
- C7-C8: 1.533
- C8-N9: 1.364
- C8=O10: 1.216
- C7-C11: 1.562
- C11-C12: 1.542
- C12-C13: 1.554
- C13-C14: 1.495
- C14=N15: 1.274
- N15-O16: 1.412
- C13-S17: 1.839
- S17-C18: 1.822
- C18-C19: 1.524
- C18-S20: 1.820
- S20-C21: 1.803
- C18-C5: 1.539
- C13-C7: 1.565

angle: value (degrees)
- C1-O2-C3: 114.3
- O2-C3-O4: 123.2
- O2-C3-C5: 112.9
- O4-C3-C5: 123.8
- C3-C5-C6: 110.1
- C3-C5-C18: 113.3
- C6-C5-C18: 113.0
- C5-C6-C7: 115.2
- C6-C7-C8: 112.5
- C6-C7-C11: 118.6
- C6-C7-C13: 119.8
- C8-C7-C11: 105.6
- C8-C7-C13: 110.0
- C11-C7-C13: 87.3

COC(=O)[C@H]1C[C@@]2(C(N)=O)CC[C@]2(/C=N/O)S[C@@]1(C)SC

bond: length (Å)
- C1-O2: 1.433
- O2-C3: 1.338
- C3=O4: 1.205
- C3-C5: 1.522
- C5-C6: 1.547
- C6-C7: 1.517
- C7-C8: 1.548
- C8-N9: 1.354
- C8=O10: 1.218
- C7-C11: 1.561
- C11-C12: 1.562
- C12-C13: 1.554
- C13-C14: 1.521
- C14=N15: 1.272
- N15-O16: 1.405
- C13-S17: 1.808
- S17-C18: 1.850
- C18-C19: 1.529
- C18-S20: 1.833
- S20-C21: 1.795
- C18-C5: 1.565
- C13-C7: 1.545

angle: value (degrees)
- C1-O2-C3: 114.4
- O2-C3-O4: 123.5
- O2-C3-C5: 112.4
- O4-C3-C5: 124.1
- C3-C5-C6: 111.4
- C3-C5-C18: 109.5
- C6-C5-C18: 116.9
- C5-C6-C7: 107.2
- C6-C7-C8: 105.9
- C6-C7-C11: 130.0
- C6-C7-C13: 112.7
- C8-C7-C11: 103.2
- C8-C7-C13: 119.5
- C11-C7-C13: 85.8

CN([C@H]1CCNC1)[C@]1(COC[C@@H]2CCC[C@H](C=O)CC2)CCO1

bond: length (Å)
- C1-N2: 1.453
- N2-C3: 1.462
- C3-C4: 1.552
- C4-C5: 1.531
- C5-N6: 1.465
- N6-C7: 1.464
- N2-C8: 1.441
- C8-C9: 1.522
- C9-O10: 1.408
- O10-C11: 1.415
- C11-C12: 1.519
- C12-C13: 1.530
- C13-C14: 1.529
- C14-C15: 1.527
- C15-C16: 1.530
- C16-C17: 1.505
- C17=O18: 1.207
- C16-C19: 1.534
- C19-C20: 1.531
- C8-C21: 1.536
- C21-C22: 1.532
- C22-O23: 1.445
- C7-C3: 1.551
- O23-C8: 1.447
- C20-C12: 1.536

angle: value (degrees)
- C1-N2-C3: 115.1
- C1-N2-C8: 115.6
- C3-N2-C8: 113.3
- N2-C3-C4: 117.2
- N2-C3-C7: 111.1
- C4-C3-C7: 103.6
- C3-C4-C5: 103.9
- C4-C5-N6: 105.7
- C5-N6-C7: 104.2
- N6-C7-C3: 108.2
- N2-C8-C9: 117.0
- N2-C8-C21: 114.1
- N2-C8-O23: 110.1
- C9-C8-C21: 114.7

CN([C@H]1CCNC1)[C@]1(COC[C@@H]2CCC[C@@H](C=O)CC2)CCO1

bond: length (Å)
- C1-N2: 1.463
- N2-C3: 1.469
- C3-C4: 1.545
- C4-C5: 1.524
- C5-N6: 1.461
- N6-C7: 1.463
- N2-C8: 1.426
- C8-C9: 1.529
- C9-O10: 1.409
- O10-C11: 1.418
- C11-C12: 1.516
- C12-C13: 1.532
- C13-C14: 1.530
- C14-C15: 1.530
- C15-C16: 1.523
- C16-C17: 1.508
- C17=O18: 1.207
- C16-C19: 1.533
- C19-C20: 1.526
- C8-C21: 1.540
- C21-C22: 1.532
- C22-O23: 1.443
- C7-C3: 1.548
- O23-C8: 1.476
- C20-C12: 1.531

angle: value (degrees)
- C1-N2-C3: 112.2
- C1-N2-C8: 114.2
- C3-N2-C8: 114.3
- N2-C3-C4: 111.8
- N2-C3-C7: 116.1
- C4-C3-C7: 103.9
- C3-C4-C5: 104.5
- C4-C5-N6: 101.7
- C5-N6-C7: 104.4
- N6-C7-C3: 103.8
- N2-C8-C9: 114.4
- N2-C8-C21: 118.0
- N2-C8-O23: 114.2
- C9-C8-C21: 109.7

FC(F)(F)O/C=C/C=C\C=C/C1CCC1

bond: length (Å)
- F1-C2: 1.317
- C2-F3: 1.333
- C2-F4: 1.335
- C2-O5: 1.346
- O5-C6: 1.386
- C6=C7: 1.333
- C7-C8: 1.448
- C8=C9: 1.350
- C9-C10: 1.450
- C10=C11: 1.346
- C11-C12: 1.484
- C12-C13: 1.552
- C13-C14: 1.543
- C14-C15: 1.543
- C15-C12: 1.552

angle: value (degrees)
- F1-C2-F3: 108.8
- F1-C2-F4: 108.6
- F1-C2-O5: 108.1
- F3-C2-F4: 106.9
- F3-C2-O5: 112.2
- F4-C2-O5: 112.2
- C2-O5-C6: 115.4
- O5-C6-C7: 119.7
- C6-C7-C8: 121.1
- C7-C8-C9: 126.2
- C8-C9-C10: 125.8
- C9-C10-C11: 125.4
- C10-C11-C12: 127.6
- C11-C12-C13: 118.3

FC(F)(F)O/C=C/C=C\C=C\C1CCC1

bond: length (Å)
- F1-C2: 1.317
- C2-F3: 1.335
- C2-F4: 1.334
- C2-O5: 1.346
- O5-C6: 1.386
- C6=C7: 1.333
- C7-C8: 1.448
- C8=C9: 1.349
- C9-C10: 1.449
- C10=C11: 1.343
- C11-C12: 1.482
- C12-C13: 1.551
- C13-C14: 1.543
- C14-C15: 1.543
- C15-C12: 1.552

angle: value (degrees)
- F1-C2-F3: 108.7
- F1-C2-F4: 108.8
- F1-C2-O5: 108.0
- F3-C2-F4: 106.8
- F3-C2-O5: 112.2
- F4-C2-O5: 112.2
- C2-O5-C6: 115.7
- O5-C6-C7: 119.4
- C6-C7-C8: 121.6
- C7-C8-C9: 125.6
- C8-C9-C10: 126.3
- C9-C10-C11: 123.0
- C10-C11-C12: 124.9
- C11-C12-C13: 119.0